# Conformers (calculated, gas phase, atoms numbered as in the SMILES, hydrogens last, ±0.1 kcal/mol)

## OB(O)OCC[C@@H]1CCN[C@@H]1CCC[C@@H]1C[C@@H](C(F)F)CCO1

| conformer | shape | relative energy (kcal/mol) |
| --- | --- | --- |
| 1 | H24-O1-B2-O3 179°; O1-B2-O3-H25 -1°; O1-B2-O4-C5 180°; B2-O4-C5-C6 86°; O4-C5-C6-C7 54°; C14 on C15 axial; C18 on C17 equatorial | 0.00 |
| 2 | H24-O1-B2-O3 1°; O1-B2-O3-H25 0°; O1-B2-O4-C5 -1°; B2-O4-C5-C6 -86°; O4-C5-C6-C7 -173°; C14 on C15 axial; C18 on C17 equatorial | 3.01 |
| 3 | H24-O1-B2-O3 178°; O1-B2-O3-H25 2°; O1-B2-O4-C5 6°; B2-O4-C5-C6 101°; O4-C5-C6-C7 -67° | 4.55 |
| 4 | H24-O1-B2-O3 5°; O1-B2-O3-H25 4°; O1-B2-O4-C5 10°; B2-O4-C5-C6 153°; O4-C5-C6-C7 -64°; C14 on C15 axial; C18 on C17 equatorial | 5.08 |

## OB(O)OCCC1COCOC1

| conformer | shape | relative energy (kcal/mol) |
| --- | --- | --- |
| 1 | H13-O1-B2-O3 180°; O1-B2-O3-H14 0°; O1-B2-O4-C5 179°; B2-O4-C5-C6 155°; O4-C5-C6-C7 58°; C6 on C7 equatorial | 0.00 |
| 2 | H13-O1-B2-O3 -1°; O1-B2-O3-H14 0°; O1-B2-O4-C5 179°; B2-O4-C5-C6 168°; O4-C5-C6-C7 -61°; C6 on C7 equatorial | 4.20 |
| 3 | H13-O1-B2-O3 1°; O1-B2-O3-H14 0°; O1-B2-O4-C5 -179°; B2-O4-C5-C6 -172°; O4-C5-C6-C7 62°; C6 on C7 equatorial | 4.22 |
| 4 | H13-O1-B2-O3 -179°; O1-B2-O3-H14 -180°; O1-B2-O4-C5 179°; B2-O4-C5-C6 -84°; O4-C5-C6-C7 -68°; C6 on C7 equatorial | 5.63 |
| 5 | H13-O1-B2-O3 0°; O1-B2-O3-H14 0°; O1-B2-O4-C5 179°; B2-O4-C5-C6 138°; O4-C5-C6-C7 -80°; C6 on C7 equatorial | 5.89 |

## OB(O)OCCNc1nsc(S)c1F

| conformer | shape | relative energy (kcal/mol) |
| --- | --- | --- |
| 1 | H15-O1-B2-O3 174°; O1-B2-O3-H16 178°; O1-B2-O4-C5 -4°; B2-O4-C5-C6 81°; O4-C5-C6-N7 -162°; hydrogen bond O1-H···N9 1.98 Å | 0.00 |
| 2 | H15-O1-B2-O3 -179°; O1-B2-O3-H16 0°; O1-B2-O4-C5 0°; B2-O4-C5-C6 -169°; O4-C5-C6-N7 60° | 2.46 |
| 3 | H15-O1-B2-O3 0°; O1-B2-O3-H16 -2°; O1-B2-O4-C5 -179°; B2-O4-C5-C6 103°; O4-C5-C6-N7 -63° | 3.29 |
| 4 | H15-O1-B2-O3 -1°; O1-B2-O3-H16 0°; O1-B2-O4-C5 179°; B2-O4-C5-C6 -178°; O4-C5-C6-N7 60° | 3.48 |
| 5 | H15-O1-B2-O3 1°; O1-B2-O3-H16 1°; O1-B2-O4-C5 0°; B2-O4-C5-C6 163°; O4-C5-C6-N7 -60° | 6.60 |

## OB(O)O/N=C/c1ncn[nH]1

| conformer | shape | relative energy (kcal/mol) |
| --- | --- | --- |
| 1 | H12-O1-B2-O3 180°; O1-B2-O3-H13 0°; O1-B2-O4-N5 -1°; B2-O4-N5-C6 178°; N5-C6-C7-N8 178°; hydrogen bond O1-H···N5 2.19 Å | 0.00 |
| 2 | H12-O1-B2-O3 0°; O1-B2-O3-H13 -180°; O1-B2-O4-N5 1°; B2-O4-N5-C6 180°; N5-C6-C7-N8 180° | 1.47 |
| 3 | H12-O1-B2-O3 0°; O1-B2-O3-H13 -180°; O1-B2-O4-N5 180°; B2-O4-N5-C6 -180°; N5-C6-C7-N8 2°; hydrogen bond O3-H···N5 2.16 Å | 3.00 |
| 4 | H12-O1-B2-O3 0°; O1-B2-O3-H13 -1°; O1-B2-O4-N5 180°; B2-O4-N5-C6 179°; N5-C6-C7-N8 180° | 5.25 |

## OB(O)ON[C@@H]1C[C@@H]2CN[C@]2(C(F)F)CN1

| conformer | shape | relative energy (kcal/mol) |
| --- | --- | --- |
| 1 | H17-O1-B2-O3 -180°; O1-B2-O3-H18 179°; O1-B2-O4-N5 0°; B2-O4-N5-C6 125°; O4-N5-C6-C7 -180° | 0.00 |
| 2 | H17-O1-B2-O3 -179°; O1-B2-O3-H18 179°; O1-B2-O4-N5 1°; B2-O4-N5-C6 123°; O4-N5-C6-C7 178° | 1.44 |
| 3 | H17-O1-B2-O3 177°; O1-B2-O3-H18 178°; O1-B2-O4-N5 -4°; B2-O4-N5-C6 120°; O4-N5-C6-C7 56° | 2.74 |
| 4 | H17-O1-B2-O3 -1°; O1-B2-O3-H18 -2°; O1-B2-O4-N5 176°; B2-O4-N5-C6 103°; O4-N5-C6-C7 177° | 8.43 |
| 5 | H17-O1-B2-O3 -2°; O1-B2-O3-H18 -1°; O1-B2-O4-N5 -5°; B2-O4-N5-C6 120°; O4-N5-C6-C7 -84° | 8.50 |

## OB(O)ON[C@@H]1C[C@H]2CN[C@@]2(C(F)F)CN1

| conformer | shape | relative energy (kcal/mol) |
| --- | --- | --- |
| 1 | H17-O1-B2-O3 -4°; O1-B2-O3-H18 163°; O1-B2-O4-N5 158°; B2-O4-N5-C6 98°; O4-N5-C6-C7 33°; hydrogen bond O3-H···N16 1.92 Å | 0.00 |
| 2 | H17-O1-B2-O3 1°; O1-B2-O3-H18 -178°; O1-B2-O4-N5 11°; B2-O4-N5-C6 -158°; O4-N5-C6-C7 -179° | 0.41 |
| 3 | H17-O1-B2-O3 2°; O1-B2-O3-H18 -178°; O1-B2-O4-N5 11°; B2-O4-N5-C6 -146°; O4-N5-C6-C7 -179° | 0.75 |
| 4 | H17-O1-B2-O3 1°; O1-B2-O3-H18 -179°; O1-B2-O4-N5 10°; B2-O4-N5-C6 168°; O4-N5-C6-C7 54° | 2.65 |
| 5 | H17-O1-B2-O3 2°; O1-B2-O3-H18 -1°; O1-B2-O4-N5 1°; B2-O4-N5-C6 -116°; O4-N5-C6-C7 71°; hydrogen bond N16-H···O4 2.22 Å | 5.97 |